# Calculated bonds broken and formed (isolated molecules, 298.15 K, bond dissociation enthalpies in kJ/mol, from a machine-learned potential, ±2 kJ/mol)

OCCc1csc(S)n1 + chloromethane, CCl → methanol, CO + Sc1nc(CCCl)cs1; broken O-C in OCCc1csc(S)n1 405.1, C-Cl in chloromethane, CCl 349.7; formed O-C in methanol, CO 384.1, C-Cl in Sc1nc(CCCl)cs1 358.3; ΔH 754.8 - 742.4 = 12.4 kJ/mol